Bond dissociation enthalpies, calculated (gas phase, 298.15 K, from a machine-learned potential, ±2 kJ/mol)

CC#CCO[SiH3]

bond: radicals formed; bond dissociation enthalpy (kJ/mol)
C-C: methyl radical, [CH3] + [C]#CCO[SiH3]; 529
C-C: [C]#CC + [CH2]O[SiH3]; 500
O-Si: CC#CC[O] + [SiH3]; 471
Si-H: CC#CCO[SiH2] + hydrogen atom, [H]; 389
C-H: [CH2]C#CCO[SiH3] + hydrogen atom, [H]; 382
C-H: CC#C[CH]O[SiH3] + hydrogen atom, [H]; 352
C-O: [CH2]C#CC + [O][SiH3]; 345

CN(C)C1CC(N)C(=O)O1

N-H: CN(C)C1CC([NH])C(=O)O1 + hydrogen atom, [H]; 419
C-H: CN(C)C1[CH]C(N)C(=O)O1 + hydrogen atom, [H]; 414
C-H: [CH2]N(C)C1CC(N)C(=O)O1 + hydrogen atom, [H]; 394
C-H: CN(C)[C]1CC(N)C(=O)O1 + hydrogen atom, [H]; 393
C-N: C[N]C + NC1C[CH]OC1=O; 349
C-N: methyl radical, [CH3] + C[N]C1CC(N)C(=O)O1; 340
C-N: CN(C)C1C[CH]C(=O)O1 + amino radical, [NH2]; 337
C-H: CN(C)C1C[C](N)C(=O)O1 + hydrogen atom, [H]; 335

Cc1nc2cccc(N)c2cc1S(C)(=O)=O

C-H: Cc1nc2[c]ccc(N)c2cc1S(C)(=O)=O + hydrogen atom, [H]; 485
C-H: Cc1nc2cc[c]c(N)c2cc1S(C)(=O)=O + hydrogen atom, [H]; 476
C-H: Cc1nc2c[c]cc(N)c2cc1S(C)(=O)=O + hydrogen atom, [H]; 471
C-H: Cc1nc2cccc(N)c2[c]c1S(C)(=O)=O + hydrogen atom, [H]; 471
C-N: Cc1nc2ccc[c]c2cc1S(C)(=O)=O + amino radical, [NH2]; 440
C-H: [CH2]S(=O)(=O)c1cc2c(N)cccc2nc1C + hydrogen atom, [H]; 434
C-C: methyl radical, [CH3] + CS(=O)(=O)c1[c]nc2cccc(N)c2c1; 414
C-H: [CH2]c1nc2cccc(N)c2cc1S(C)(=O)=O + hydrogen atom, [H]; 379
N-H: Cc1nc2cccc([NH])c2cc1S(C)(=O)=O + hydrogen atom, [H]; 370
C-S: Cc1[c]cc2c(N)cccc2n1 + C[S](=O)=O; 343
C-S: Cc1nc2cccc(N)c2cc1[S](=O)=O + methyl radical, [CH3]; 300

Clc1ccc(C2CCC(c3ccco3)C2)cc1

C-H: Clc1ccc(C2CCC(c3[c]cco3)C2)cc1 + hydrogen atom, [H]; 501
C-H: Clc1ccc(C2CCC(c3c[c]co3)C2)cc1 + hydrogen atom, [H]; 501
C-H: Clc1ccc(C2CCC(c3cc[c]o3)C2)cc1 + hydrogen atom, [H]; 501
C-H: Clc1[c]cc(C2CCC(c3ccco3)C2)cc1 + hydrogen atom, [H]; 478
C-H: Clc1c[c]c(C2CCC(c3ccco3)C2)cc1 + hydrogen atom, [H]; 469
C-C: Clc1ccc(C2C[CH]CC2)cc1 + [c]1ccco1; 456
C-C: Clc1cc[c]cc1 + [CH]1CCC(c2ccco2)C1; 420
C-Cl: chlorine atom, [Cl] + [c]1ccc(C2CCC(c3ccco3)C2)cc1; 407
C-H: Clc1ccc(C2C[CH]C(c3ccco3)C2)cc1 + hydrogen atom, [H]; 406
C-H: Clc1ccc(C2[CH]C(c3ccco3)CC2)cc1 + hydrogen atom, [H]; 405
C-H: Clc1ccc(C2[CH]CC(c3ccco3)C2)cc1 + hydrogen atom, [H]; 404
C-H: Clc1ccc([C]2CCC(c3ccco3)C2)cc1 + hydrogen atom, [H]; 348
C-H: Clc1ccc(C2CC[C](c3ccco3)C2)cc1 + hydrogen atom, [H]; 340

CC#CCSSCCCl

C-C: methyl radical, [CH3] + [C]#CCSSCCCl; 530
C-C: [C]#CC + [CH2]SSCCCl; 496
C-H: CC#CCSSC[CH]Cl + hydrogen atom, [H]; 408
C-H: CC#CCSS[CH]CCl + hydrogen atom, [H]; 394
C-H: [CH2]C#CCSSCCCl + hydrogen atom, [H]; 380
C-H: CC#C[CH]SSCCCl + hydrogen atom, [H]; 358
C-C: [CH2]SSCC#CC + [CH2]Cl; 353
C-Cl: [CH2]CSSCC#CC + chlorine atom, [Cl]; 353
S-S: CC#CC[S] + [S]CCCl; 284
C-S: CC#CCS[S] + [CH2]CCl; 251
C-S: [CH2]C#CC + [S]SCCCl; 202

C#Cc1nnsc1C(S)C(=O)c1ccccc1N(C)C

C-C: [C]#C + CN(C)c1ccccc1C(=O)C(S)c1[c]nns1; 595
C-H: [C]#Cc1nnsc1C(S)C(=O)c1ccccc1N(C)C + hydrogen atom, [H]; 542
C-H: C#Cc1nnsc1C(S)C(=O)c1[c]cccc1N(C)C + hydrogen atom, [H]; 478
C-H: C#Cc1nnsc1C(S)C(=O)c1c[c]ccc1N(C)C + hydrogen atom, [H]; 477
C-H: C#Cc1nnsc1C(S)C(=O)c1cc[c]cc1N(C)C + hydrogen atom, [H]; 470
C-H: C#Cc1nnsc1C(S)C(=O)c1ccc[c]c1N(C)C + hydrogen atom, [H]; 469
C-C: C#Cc1nnsc1C(S)[C]=O + CN(C)c1[c]cccc1; 418
C-N: C#Cc1nnsc1C(S)C(=O)c1[c]cccc1 + C[N]C; 390
C-H: C#Cc1nnsc1C(S)C(=O)c1ccccc1N([CH2])C + hydrogen atom, [H]; 384
C-C: C#Cc1[c]snn1 + CN(C)c1ccccc1C(=O)[CH]S; 383
S-H: C#Cc1nnsc1C([S])C(=O)c1ccccc1N(C)C + hydrogen atom, [H]; 361
C-H: C#Cc1nnsc1[C](S)C(=O)c1ccccc1N(C)C + hydrogen atom, [H]; 319
C-N: C#Cc1nnsc1C(S)C(=O)c1ccccc1[N]C + methyl radical, [CH3]; 295
C-C: C#Cc1nnsc1[CH]S + CN(C)c1ccccc1[C]=O; 272
C-S: C#Cc1nnsc1[CH]C(=O)c1ccccc1N(C)C + sulfanyl radical, [SH]; 220

O=COCCBr

C-H: O=[C]OCCBr + hydrogen atom, [H]; 416
C-O: formyl radical, [CH]=O + [O]CCBr; 416
C-H: O=COC[CH]Br + hydrogen atom, [H]; 414
C-H: O=CO[CH]CBr + hydrogen atom, [H]; 398
C-C: [CH2]OC=O + [CH2]Br; 371
C-O: [O]C=O + [CH2]CBr; 371
C-Br: [CH2]COC=O + bromine atom, [Br]; 296

CS(=O)(=O)c1csc(Br)n1

C-H: CS(=O)(=O)c1[c]sc(Br)n1 + hydrogen atom, [H]; 504
C-H: [CH2]S(=O)(=O)c1csc(Br)n1 + hydrogen atom, [H]; 429
C-S: C[S](=O)=O + Brc1n[c]cs1; 336
C-Br: CS(=O)(=O)c1cs[c]n1 + bromine atom, [Br]; 321
C-S: methyl radical, [CH3] + O=[S](=O)c1csc(Br)n1; 301